Ladder of single atoms of C and H, C8H8, computed

Start (Å):
C (-0.09, 1.09, -0.07); H (-0.03, 2.16, 0.08); C (0.07, 3.33, 0.07); H (-0.03, 4.31, 0.05); C (0.01, 5.40, -0.04); H (0.03, 6.46, 0.01); C (2.23, 0.06, -0.09); H (2.24, 1.05, -0.12); C (2.23, 2.14, 0.04); H (2.25, 3.27, 0.04); C (2.21, 4.31, 0.02); H (2.24, 5.48, -0.12); C (2.27, 6.38, 0.07); H (1.08, 1.19, -0.02); C (1.08, 3.37, -0.08); H (1.04, 5.52, 0.07)

Relaxed: C6H5 and C2H3
Energy released: 951 kcal/mol, ±2%

Relaxed positions (Å):
C 0.49 1.51 -0.20
H 0.68 1.92 1.94
C 1.09 2.19 0.96
H 0.00 4.32 -0.97
C -0.48 5.24 -0.56
H -1.20 5.59 -1.31
C 0.68 1.81 -1.47
H 0.35 1.43 -2.42
C 4.42 3.67 0.85
H 5.30 4.28 0.78
C 3.07 3.95 0.80
H 2.77 4.99 0.65
C 0.74 5.98 -0.43
H -0.19 0.69 0.03
C 2.07 3.05 0.90
H -0.97 4.92 0.37

* * *

Ladder of single atoms of Cl and Na, Na7Cl9

Start (Å):
Na (-0.01, 2.45, 0.03); Cl (0.00, 4.88, -0.06); Cl (0.04, 7.23, 0.09); Cl (-0.09, 9.59, 0.04); Cl (-0.01, 12.10, 0.00); Na (0.03, 14.50, 0.00); Na (5.03, -0.11, -0.06); Cl (5.17, 2.41, -0.09); Na (5.18, 4.79, 0.00); Na (5.10, 7.27, 0.11); Na (5.06, 9.64, -0.06); Na (5.12, 12.18, 0.05); Cl (5.11, 14.55, 0.02); Cl (2.60, 2.72, 0.10); Cl (2.63, 7.60, -0.10); Cl (2.61, 12.34, 0.07)

Relaxed: Na7Cl9
Energy released: 400 kcal/mol, ±2%

Relaxed positions (Å):
Na (1.61, 1.74, 1.33); Cl (1.48, 3.67, -0.33); Cl (0.61, 6.75, 0.62); Cl (0.37, 8.76, 0.55); Cl (0.22, 11.57, 0.08); Na (2.38, 12.04, 1.35); Na (4.04, 3.92, 0.62); Cl (4.63, 5.96, -0.87); Na (2.08, 5.82, -1.71); Na (4.40, 8.33, -1.78); Na (1.48, 10.28, -1.74); Na (5.78, 11.74, 0.90); Cl (4.42, 12.84, 2.64); Cl (3.93, 1.92, 2.20); Cl (2.11, 8.10, -3.00); Cl (4.05, 10.71, -0.71)

Heated to 2200 K, 1.5 ps at each temperature: Na7Cl7 and Cl2

* * *

Stick-man of single atoms of Cl and Na, Na9Cl9

Start (Å):
Na (1.37, 2.34, -0.09); Cl (-1.34, 2.38, 0.04); Na (-2.63, 0.03, 0.02); Cl (-1.34, -2.33, 0.13); Na (1.36, -2.24, -0.06); Cl (-0.02, -5.20, 0.13); Na (-0.00, -7.82, -0.02); Cl (-0.04, -10.32, -0.05); Na (-6.26, -2.46, -0.06); Cl (-3.65, -3.64, 0.04); Na (3.65, -3.31, 0.01); Cl (6.13, -2.05, 0.02); Na (-4.32, -17.45, -0.00); Cl (-2.98, -15.41, 0.03); Na (-1.85, -13.41, 0.09); Cl (1.88, -13.48, 0.05); Na (3.14, -15.49, 0.03); Cl (4.34, -17.46, 0.01)

Relaxed: Na9Cl9
Energy released: 13.9 eV, ±2%

Relaxed positions (Å):
Na (0.97, -1.66, 0.69); Cl (-1.03, -0.18, 0.33); Na (-2.53, -2.18, 0.84); Cl (-0.34, -3.77, 1.73); Na (1.54, -5.25, 0.69); Cl (3.68, -6.90, 0.84); Na (2.05, -8.82, 0.29); Cl (-0.20, -7.33, 0.13); Na (-2.07, -5.64, 1.06); Cl (-4.06, -4.22, 0.52); Na (4.92, -4.78, 0.20); Cl (3.05, -3.12, -0.05); Na (-3.71, -13.76, -1.30); Cl (-2.73, -11.40, -1.35); Na (-1.11, -9.41, -1.21); Cl (1.11, -10.83, -1.00); Na (-0.46, -12.91, -1.06); Cl (-1.67, -15.15, -1.02)

* * *

Wheel of single atoms of H, O and S, H8S9O9

Start (Å):
S (3.75, 0.03, 0.09); O (3.40, 1.31, -0.08); S (1.89, 3.22, 0.13); O (0.65, 3.57, -0.05); H (-0.63, 3.57, -0.12); S (-1.82, 3.27, 0.05); O (-2.58, 2.38, 0.03); H (-3.40, 1.28, -0.11); S (-3.79, -0.03, -0.05); O (-3.42, -1.25, -0.04); H (-2.80, -2.25, -0.04); S (-1.90, -3.27, -0.05); O (-0.60, -3.65, 0.01); H (0.70, -3.64, -0.03); S (1.93, -3.22, -0.04); O (2.78, -2.34, -0.09); H (3.36, -1.24, 0.00); S (-2.49, 0.10, 0.08); O (-1.20, -0.02, -0.03); H (-0.03, 0.08, -0.12); S (1.26, -0.03, -0.00); O (2.54, 0.03, -0.05); H (-0.05, -2.56, 0.01); S (-0.02, -1.18, 0.09); O (-0.01, 1.20, 0.02); H (0.02, 2.49, -0.08)

Relaxed: H2S2O2, H2SO, HS2O, SO2 and 3 HSO
Energy released: 98.4 eV, ±2%

Relaxed positions (Å):
S 4.43 0.45 -0.03
O 5.32 1.55 -0.17
S 2.32 2.72 1.12
O 0.77 2.99 0.75
H -0.85 4.15 1.81
S -2.21 4.05 1.72
O -2.41 2.98 0.69
H -4.57 2.17 0.04
S -5.11 0.95 -0.11
O -3.83 -1.38 -0.02
H -3.12 -2.03 0.17
S -1.95 -4.04 0.15
O -0.40 -4.00 0.63
H 1.45 -3.81 -1.57
S 2.33 -3.60 -0.58
O 3.62 -3.08 -1.48
H 3.57 -2.12 -1.53
S -3.22 0.10 0.11
O -2.46 0.38 -1.12
H -0.93 0.85 -0.99
S 0.62 -0.52 -0.39
O 3.91 -0.16 -1.23
H -0.18 -3.09 0.92
S -0.09 -0.88 1.37
O 0.06 0.94 -0.86
H 0.46 2.29 0.14